Calculated effects of one substituent (isolated molecules, 298.15 K, ±2 kJ/mol)

Addition of hydrogen cyanide to the carbonyl group with C#N:

substituent: molecule; product; reaction enthalpy (kJ/mol)
H: CP(C)CC(=O)CO; CP(C)CC(O)(C#N)CO; -42.0
propargyl: C#CCC(O)C(=O)CP(C)C; C#CCC(O)C(O)(C#N)CP(C)C; -39.8
chloromethyl: CP(C)CC(=O)C(O)CCl; CP(C)CC(O)(C#N)C(O)CCl; -39.1
acetamido: CC(=O)NC(O)C(=O)CP(C)C; CC(=O)NC(O)C(O)(C#N)CP(C)C; -36.8
isopropyl: CC(C)C(O)C(=O)CP(C)C; CC(C)C(O)C(O)(C#N)CP(C)C; -32.0
silyl: CP(C)CC(=O)C(O)[SiH3]; CP(C)CC(O)(C#N)C(O)[SiH3]; -31.0
carboxy: CP(C)CC(=O)C(O)C(=O)O; CP(C)CC(O)(C#N)C(O)C(=O)O; -25.0

Bond dissociation enthalpy:

substituent: molecule; product; bond dissociation enthalpy (kJ/mol)
2-thienyl: C[Si](C)(C)CC(=O)Cc1cccs1; C[Si](C)(C)C[C]=O + [CH2]c1cccs1; 286.3
4-chlorophenyl: C[Si](C)(C)CC(=O)Cc1ccc(Cl)cc1; C[Si](C)(C)C[C]=O + [CH2]c1ccc(Cl)cc1; 296.6
carbamoyl: C[Si](C)(C)CC(=O)CC(N)=O; C[Si](C)(C)C[C]=O + [CH2]C(N)=O; 343.7
H: CC(=O)C[Si](C)(C)C; [CH3] + C[Si](C)(C)C[C]=O; 350.4
ethyl: CCCC(=O)C[Si](C)(C)C; [CH2]CC + C[Si](C)(C)C[C]=O; 350.6
cyanomethyl: C[Si](C)(C)CC(=O)CCC#N; C[Si](C)(C)C[C]=O + [CH2]CC#N; 357.4
carboxymethyl: C[Si](C)(C)CC(=O)CCC(=O)O; C[Si](C)(C)C[C]=O + [CH2]CC(=O)O; 361.1

substituent: molecule; product; bond dissociation enthalpy (kJ/mol)
ethynyl: C#CCOC(=O)c1cccc(OC)c1; C#C[CH2] + COc1cccc(C([O])=O)c1; 312.3
phenyl: COc1cccc(C(=O)OCc2ccccc2)c1; COc1cccc(C([O])=O)c1 + [CH2]c1ccccc1; 320.1
formyl: COc1cccc(C(=O)OCC=O)c1; COc1cccc(C([O])=O)c1 + [CH2]C=O; 333.5
methylthio: COc1cccc(C(=O)OCSC)c1; COc1cccc(C([O])=O)c1 + [CH2]SC; 338.7
acetyl: COc1cccc(C(=O)OCC(C)=O)c1; COc1cccc(C([O])=O)c1 + [CH2]C(C)=O; 342.5
carboxy: COc1cccc(C(=O)OCC(=O)O)c1; COc1cccc(C([O])=O)c1 + [CH2]C(=O)O; 345.5
methoxycarbonyl: COC(=O)COC(=O)c1cccc(OC)c1; [CH2]C(=O)OC + COc1cccc(C([O])=O)c1; 345.6
carbamoyl: COc1cccc(C(=O)OCC(N)=O)c1; COc1cccc(C([O])=O)c1 + [CH2]C(N)=O; 353.5
chloro: COc1cccc(C(=O)OCCl)c1; COc1cccc(C([O])=O)c1 + [CH2]Cl; 360.4
cyclopropyl: COc1cccc(C(=O)OCC2CC2)c1; COc1cccc(C([O])=O)c1 + [CH2]C1CC1; 364.0
amino: COc1cccc(C(=O)OCN)c1; COc1cccc(C([O])=O)c1 + [CH2]N; 365.0
nitro: COc1cccc(C(=O)OC[N+](=O)[O-])c1; COc1cccc(C([O])=O)c1 + [CH2][N+](=O)[O-]; 365.8
trifluoromethyl: COc1cccc(C(=O)OCC(F)(F)F)c1; COc1cccc(C([O])=O)c1 + [CH2]C(F)(F)F; 368.1
methoxy: COCOC(=O)c1cccc(OC)c1; [CH2]OC + COc1cccc(C([O])=O)c1; 373.8
methyl: CCOC(=O)c1cccc(OC)c1; [CH2]C + COc1cccc(C([O])=O)c1; 374.8
ethyl: CCCOC(=O)c1cccc(OC)c1; [CH2]CC + COc1cccc(C([O])=O)c1; 376.2
isopropyl: COc1cccc(C(=O)OCC(C)C)c1; COc1cccc(C([O])=O)c1 + [CH2]C(C)C; 377.5
aminomethyl: COc1cccc(C(=O)OCCN)c1; COc1cccc(C([O])=O)c1 + [CH2]CN; 378.1
tert-butyl: COc1cccc(C(=O)OCC(C)(C)C)c1; COc1cccc(C([O])=O)c1 + [CH2]C(C)(C)C; 380.7
fluoro: COc1cccc(C(=O)OCF)c1; COc1cccc(C([O])=O)c1 + [CH2]F; 392.2